Calculated positions (Å), relaxed molecules. Atoms in the order of the SMILES, hydrogens last

# CC(=O)c1cc(-c2ccc(F)cc2)no1

C1: at (3.05, 0.55, 3.54)
C2: at (1.80, -0.19, 3.17)
O3: at (1.24, -0.97, 3.91)
C4: at (1.24, 0.05, 1.82)
C5: at (0.16, -0.47, 1.19)
C6: at (0.16, 0.17, -0.08)
C7: at (-0.78, 0.00, -1.19)
C8: at (-1.85, -0.89, -1.08)
C9: at (-2.75, -1.05, -2.13)
C10: at (-2.56, -0.32, -3.28)
F11: at (-3.42, -0.47, -4.30)
C12: at (-1.50, 0.57, -3.43)
C13: at (-0.61, 0.72, -2.38)
N14: at (1.18, 1.00, -0.19)
O15: at (1.87, 0.93, 1.01)
H16: at (3.33, 0.29, 4.55)
H17: at (2.87, 1.63, 3.47)
H18: at (3.85, 0.31, 2.84)
H19: at (-0.53, -1.20, 1.59)
H20: at (-1.99, -1.45, -0.17)
H21: at (-3.59, -1.73, -2.05)
H22: at (-1.39, 1.12, -4.35)
H23: at (0.22, 1.41, -2.47)

# CC(=O)C=[N+]=[N-]

C1: at (1.16, 0.09, -0.51)
C2: at (-0.02, 0.88, 0.01)
O3: at (-0.04, 2.10, 0.02)
C4: at (-1.16, 0.13, 0.51)
N5: at (-1.14, -1.18, 0.50)
N6: at (-1.08, -2.31, 0.47)
H7: at (1.59, -0.51, 0.28)
H8: at (0.85, -0.58, -1.31)
H9: at (1.90, 0.79, -0.89)
H10: at (-2.05, 0.60, 0.91)

# C=CCC(=O)C(=O)CP(C)C

C1: at (-1.20, 2.73, 1.27)
C2: at (-1.57, 1.51, 0.90)
C3: at (-1.56, 0.33, 1.83)
C4: at (-0.44, -0.63, 1.50)
O5: at (0.50, -0.83, 2.24)
C6: at (-0.53, -1.37, 0.16)
O7: at (-1.55, -1.26, -0.49)
C8: at (0.65, -2.16, -0.27)
P9: at (1.82, -1.21, -1.36)
C10: at (2.00, 0.37, -0.44)
C11: at (0.68, -0.66, -2.69)
H12: at (-0.87, 2.94, 2.28)
H13: at (-1.21, 3.55, 0.57)
H14: at (-1.89, 1.31, -0.12)
H15: at (-1.42, 0.65, 2.86)
H16: at (-2.51, -0.22, 1.74)
H17: at (0.32, -3.02, -0.85)
H18: at (1.22, -2.50, 0.59)
H19: at (2.45, 0.18, 0.53)
H20: at (1.06, 0.91, -0.31)
H21: at (2.68, 1.01, -1.01)
H22: at (1.22, 0.03, -3.34)
H23: at (0.37, -1.52, -3.28)
H24: at (-0.22, -0.16, -2.30)